Computed positions (Å), a molecule relaxed and distorted. Atoms in the order of the SMILES, hydrogens last

C=C(C)/C=C(\O)CCC(=O)O

Relaxed:
atom  x (Å)   y (Å)   z (Å)
C1    3.303   1.341   0.732
C2    1.967   1.239   0.845
C3    1.157   2.381   1.388
C4    1.320   -0.004  0.433
C5    0.012   -0.316  0.419
O6    -0.947  0.555   0.831
C7    -0.468  -1.657  -0.060
C8    -1.204  -1.627  -1.400
C9    -2.620  -1.138  -1.315
O10   -3.146  -0.650  -0.340
O11   -3.281  -1.306  -2.468
H12   3.821   2.243   1.025
H13   3.897   0.526   0.344
H14   0.428   2.728   0.657
H15   0.594   2.076   2.268
H16   1.813   3.208   1.655
H17   1.988   -0.785  0.090
H18   -1.817  0.166   0.657
H19   0.398   -2.307  -0.163
H20   -1.120  -2.103  0.697
H21   -1.242  -2.625  -1.841
H22   -0.679  -0.995  -2.119
H23   -4.171  -0.953  -2.335

0.359 eV higher:
atom  x (Å)   y (Å)   z (Å)
C1    3.318   1.321   0.734
C2    1.954   1.243   0.830
C3    1.171   2.389   1.353
C4    1.331   -0.007  0.484
C5    -0.012  -0.315  0.440
O6    -0.976  0.543   0.820
C7    -0.437  -1.679  -0.042
C8    -1.190  -1.614  -1.387
C9    -2.623  -1.162  -1.298
O10   -3.169  -0.626  -0.321
O11   -3.277  -1.294  -2.457
H12   3.805   2.253   1.062
H13   3.917   0.514   0.310
H14   0.434   2.707   0.655
H15   0.629   2.077   2.293
H16   1.837   3.245   1.679
H17   1.976   -0.768  0.109
H18   -1.838  0.197   0.647
H19   0.382   -2.302  -0.132
H20   -1.115  -2.102  0.731
H21   -1.230  -2.638  -1.853
H22   -0.667  -1.009  -2.129
H23   -4.166  -0.965  -2.356